# Calculated enthalpies of isomers (gas phase, 298.15 K)

## C9H10FNO (±0.01 eV)

isomer	ΔH relative to the lowest isomer listed (eV)
FC[C@H]1N[C@H]1Oc1ccccc1	0.032
FC[C@H]1N[C@@H]1Oc1ccccc1	0.000

## C7H13NOS (±0.009 eV)

isomer	ΔH relative to the lowest isomer listed (eV)
C=C(S)[C@H]1CCC[C@H]1NO	0.042
C=C(S)[C@H]1CCC[C@@H]1NO	0.000

## C7H14N2O2 (±0.02 eV)

isomer	ΔH relative to the lowest isomer listed (eV)
CC(=O)ON1CCN(C)CC1	1.993
CON1CC[C@H](CN)CC1=O	1.975
CN(C)N(C(=O)O)C1CCC1	1.725
CN(C)C(=O)/C=C/[C@H](O)CN	0.989
CC(C)[C@H](N)C(=O)NCC=O	0.139
NCN1CCC(C(=O)O)CC1	0.000

## C7H11O4P (±0.01 eV)

isomer	ΔH relative to the lowest isomer listed (eV)
CP(C)/C(O)=C\C(=O)CC(=O)O	0.450
CP(C)/C(O)=C/C(=O)CC(=O)O	0.000

## C11H13BO2 (±0.01 eV)

isomer	ΔH relative to the lowest isomer listed (eV)
OB(O)/C=C\C=C/Cc1ccccc1	0.188
OB(O)/C=C\C=C\Cc1ccccc1	0.066
OB(O)/C=C/C=C\Cc1ccccc1	0.061
OB(O)/C=C/C=C/Cc1ccccc1	0.000

## C9H10O2S (±0.02 eV)

isomer	ΔH relative to the lowest isomer listed (eV)
C=C(C)c1ccc(C(=O)OC)s1	0.045
O=C(O)c1ccc(C2CCC2)s1	0.000

## C6H7F3N2 (±0.02 eV)

isomer	ΔH relative to the lowest isomer listed (eV)
N#CN1CC[C@H](C(F)(F)F)C1	0.422
CCc1cc(C(F)(F)F)[nH]n1	0.293
NCc1ccc(C(F)(F)F)[nH]1	0.000

## C6H9F3N2O2 (±0.01 eV)

isomer	ΔH relative to the lowest isomer listed (eV)
N[C@H](C(=O)NC[C@@H]1CO1)C(F)(F)F	0.020
N[C@H](C(=O)NC[C@H]1CO1)C(F)(F)F	0.000